Proton affinities, calculated (gas phase, 298.15 K, ±2 kJ/mol):

CCC1OC1C(=O)OC

{"ion_formed": "CCC1OC1C(=[OH+])OC", "atom": "O", "proton_affinity_kj_per_mol": 847}
{"ion_formed": "CCC1[OH+]C1C(=O)OC", "atom": "O", "proton_affinity_kj_per_mol": 826}
{"ion_formed": "CCC1OC1C(=O)[OH+]C", "atom": "O", "proton_affinity_kj_per_mol": 765}

C=CN1CCCCC1

{"ion_formed": "C=C[NH+]1CCCCC1", "atom": "N", "proton_affinity_kj_per_mol": 940}

OCC=CCOO

{"ion_formed": "OOCC=CC[OH2+]", "atom": "O", "proton_affinity_kj_per_mol": 846}
{"ion_formed": "OCC=CC[OH+]O", "atom": "O", "proton_affinity_kj_per_mol": 776}

CC1Oc2nnsc2O1

{"ion_formed": "CC1Oc2n[nH+]sc2O1", "atom": "N", "proton_affinity_kj_per_mol": 875}
{"ion_formed": "CC1Oc2[nH+]nsc2O1", "atom": "N", "proton_affinity_kj_per_mol": 870}

CN=C(N)CC(C)(C)C

{"ion_formed": "C[NH+]=C(N)CC(C)(C)C", "atom": "N", "proton_affinity_kj_per_mol": 1016}

CS(=O)CC(=N)C1CO1

{"ion_formed": "CS(=O)CC(=[NH2+])C1CO1", "atom": "N", "proton_affinity_kj_per_mol": 939}
{"ion_formed": "CS(=[OH+])CC(=N)C1CO1", "atom": "O", "proton_affinity_kj_per_mol": 920}